Geometry (computed, gas phase, Å, at the energy minimum)

40
C11H23N5O
C 1.654 -1.303 -0.032
H -0.860 -0.797 3.941
C 0.474 1.297 -0.735
H -0.999 -2.317 0.238
H -1.994 -2.295 -1.208
C -1.742 -1.735 -0.304
C 2.352 -0.373 -1.021
H 0.218 0.514 3.437
H -3.519 -2.372 0.493
H 1.204 -1.588 2.720
N -1.568 0.283 2.306
C 2.130 1.431 -2.708
H 1.177 3.159 -2.087
C 0.796 -0.489 0.929
H -2.052 -0.003 -2.407
H 2.913 -0.932 -1.767
C 1.361 0.554 -1.733
H -2.965 0.139 -1.057
H 1.086 1.946 -0.102
C -0.460 -0.274 3.073
N -2.986 -1.517 0.426
H 2.347 3.343 -3.347
H 0.714 -0.068 -2.356
H -0.291 -2.096 1.959
C -1.093 1.121 1.206
N -2.041 0.316 -1.446
H 3.075 0.244 -0.475
H -2.779 -1.158 1.353
H 1.454 0.299 1.322
H -0.441 1.926 1.579
H 1.044 -2.030 -0.571
N -1.112 -0.507 -0.741
H -1.946 1.583 0.710
H -0.263 1.912 -1.252
C -0.289 0.314 0.175
H 2.402 -1.863 0.534
C 0.324 -1.226 2.183
O 2.919 0.953 -3.503
N 1.916 2.774 -2.641
H -2.162 0.836 2.910

Structure: NCN(N)[C@@]12CNCC[C@H]1CC[C@H](C(N)=O)C2